# Conformers, calculated (gas phase, atoms numbered as in the SMILES, hydrogens last, machine-learned potential, ±0.1 kcal/mol)

## N[C@H](C=O)O[C@H](O[C@H]1CN1)[C@]12CCN[C@@H]1[C@@H](OC(F)(F)F)CN2

conformer	shape	relative energy (kcal/mol)
1	H24-N1-C2-C3 36°; N1-C2-C3-O4 -149°; N1-C2-O5-C6 79°; C2-O5-C6-O7 -67°; O5-C6-O7-C8 124°; hydrogen bond N1-H···N10 2.20 Å	0.00
2	H24-N1-C2-C3 -174°; N1-C2-C3-O4 142°; N1-C2-O5-C6 -155°; C2-O5-C6-O7 -138°; O5-C6-O7-C8 65°	1.26
3	H24-N1-C2-C3 -64°; N1-C2-C3-O4 121°; N1-C2-O5-C6 -120°; C2-O5-C6-O7 44°; O5-C6-O7-C8 87°; hydrogen bond N10-H···N1 2.18 Å; hydrogen bond N23-H···O4 2.28 Å	2.12
4	H24-N1-C2-C3 72°; N1-C2-C3-O4 -139°; N1-C2-O5-C6 -160°; C2-O5-C6-O7 -138°; O5-C6-O7-C8 75°	3.51
5	H24-N1-C2-C3 -170°; N1-C2-C3-O4 -118°; N1-C2-O5-C6 -132°; C2-O5-C6-O7 44°; O5-C6-O7-C8 80°	4.72

## N[C@H](C=O)c1ccc(NC(=O)c2cnc3ccnnc3c2)cc1

conformer	shape	relative energy (kcal/mol)
1	H24-N1-C2-C3 145°; N1-C2-C3-O4 -14°; N1-C2-C5-C6 -126°; C7-C8-N9-C10 -3°; C8-N9-C10-O11 -2°	0.00
2	H24-N1-C2-C3 22°; N1-C2-C3-O4 -13°; N1-C2-C5-C6 -125°; C7-C8-N9-C10 -171°; C8-N9-C10-O11 2°	0.22
3	H24-N1-C2-C3 -71°; N1-C2-C3-O4 132°; N1-C2-C5-C6 -147°; C7-C8-N9-C10 -1°; C8-N9-C10-O11 -2°	0.41
4	H24-N1-C2-C3 23°; N1-C2-C3-O4 -13°; N1-C2-C5-C6 54°; C7-C8-N9-C10 171°; C8-N9-C10-O11 0°	1.03
5	H24-N1-C2-C3 -62°; N1-C2-C3-O4 121°; N1-C2-C5-C6 -13°; C7-C8-N9-C10 173°; C8-N9-C10-O11 -1°	1.13